Tautomers (computed, gas phase, 298.15 K, ±0.3 to 1 kcal/mol)

| tautomer A | tautomer B | ΔH (A to B) (kcal/mol) | ΔG (A to B) (kcal/mol) | B at equilibrium (%) |
| --- | --- | --- | --- | --- |
| O=C(Nc1cc2c(nn1)CCCCS2)C12CCCCC1NCCC2 | O=C(N=c1cc2c(n[nH]1)CCCCS2)C12CCCCC1NCCC2 | 7.7 | 7.7 | <1 |
| O=C(Nc1cc2c(nn1)CCCCS2)C12CCCCC1NCCC2 | OC(=Nc1cc2c(nn1)CCCCS2)C12CCCCC1NCCC2 | 17.3 | 17.1 | <1 |
| CC(=O)n1cnnc1 | C=C(O)n1cnnc1 | 18.8 | 19.0 | <1 |
| NC(=O)COc1cccc(C2CC2)c1 | NC(O)=COc1cccc(C2CC2)c1 | 24.9 | 24.6 | <1 |
| NC(=O)COc1cccc(C2CC2)c1 | N=C(O)COc1cccc(C2CC2)c1 | 12.4 | 12.6 | <1 |
| CCc1cc(C(N)=O)[nH]n1 | CCC1=CC(C(=N)O)N=N1 | 40.8 | 41.9 | <1 |
| CCc1cc(C(N)=O)[nH]n1 | CCC1=CC(=C(N)O)N=N1 | 25.4 | 26.5 | <1 |
| CCc1cc(C(N)=O)[nH]n1 | CCC1=CC(C(N)=O)N=N1 | 27.0 | 27.9 | <1 |
| CCc1cc(C(N)=O)[nH]n1 | CCc1cc(C(N)=O)n[nH]1 | -0.8 | -0.3 | 63 |
| Cc1ccc(C(Cc2ccc(N)cc2)N=O)cc1 | C=c1ccc(=C(Cc2ccc(N)cc2)NO)cc1 | 15.9 | 16.8 | <1 |
| Cc1ccc(C(Cc2ccc(N)cc2)N=O)cc1 | Cc1ccc(C(Cc2ccc(N)cc2)=NO)cc1 | -15.9 | -15.4 | >99 |
| O=[N+]([O-])CNCCl | [O-][N+](O)=CNCCl | 13.0 | 12.8 | <1 |
| Cc1cc(Cc2ccccc2)nc(S)n1 | Cc1cc(Cc2ccccc2)[nH]c(=S)n1 | 5.9 | 6.0 | <1 |
| Cc1cc(Cc2ccccc2)nc(S)n1 | C=C1C=C(Cc2ccccc2)N=C(S)N1 | 19.1 | 19.4 | <1 |
| Cc1cc(Cc2ccccc2)nc(S)n1 | C=C1C=C(Cc2ccccc2)NC(S)=N1 | 20.4 | 20.8 | <1 |
| Cc1cc(Cc2ccccc2)nc(S)n1 | C=C1C=C(Cc2ccccc2)NC(=S)N1 | 7.4 | 8.3 | <1 |
| CSCOC(=O)C(N)C(C)C | CSCOC(O)=C(N)C(C)C | 20.7 | 21.1 | <1 |
| CSCOC(=O)C(N)C(C)C | CSCOC(O)C(=N)C(C)C | 19.6 | 19.9 | <1 |
| CSCOC(=O)C(N)C(C)C | CSCOC(O)C(N)=C(C)C | 21.5 | 20.9 | <1 |